# Computed heats of reaction (gas phase, 298.15 K, ±0.7 kcal/mol)

{"reaction": "Nc1ccc(CCl)cc1 + O[N+](=O)[O-] -> Nc1ccc(CCl)cc1[N+](=O)[O-] + O", "delta_h_kcal_per_mol": -31.9, "gibbs_energy_of_reaction_kcal_per_mol": -30.3, "log10_k": 22.2}
{"reaction": "Nc1ccc(CCl)cc1 + O[N+](=O)[O-] -> Nc1ccc(CCl)c([N+](=O)[O-])c1 + O", "delta_h_kcal_per_mol": -27.4, "gibbs_energy_of_reaction_kcal_per_mol": -25.6, "log10_k": 18.8}
{"reaction": "Nc1ccc(CF)cc1 + ClCl -> Nc1ccc(CF)cc1Cl + Cl", "delta_h_kcal_per_mol": -29.5, "gibbs_energy_of_reaction_kcal_per_mol": -28.8, "log10_k": 21.1}
{"reaction": "Nc1ccc(CF)cc1 + O[N+](=O)[O-] -> Nc1ccc(CF)c([N+](=O)[O-])c1 + O", "delta_h_kcal_per_mol": -29.3, "gibbs_energy_of_reaction_kcal_per_mol": -27.0, "log10_k": 19.8}